Computed positions (Å) and forces (eV/Å, ±0.009), distorted molecules. Atoms in the order of the SMILES, hydrogens last

# CB(C)Cc1ccccc1

Energy above the relaxed shape: 1.234 eV

| atom | x (Å) | y (Å) | z (Å) | Fx (eV/Å) | Fy (eV/Å) | Fz (eV/Å) |
| --- | --- | --- | --- | --- | --- | --- |
| C1 | 0.093 | -1.871 | 1.096 | -3.004 | 2.027 | -3.647 |
| B2 | 1.184 | -0.803 | 1.231 | 0.547 | 0.873 | -0.582 |
| C3 | 2.425 | -1.066 | 2.160 | -2.393 | 0.619 | 0.738 |
| C4 | 1.149 | 0.616 | 0.384 | 0.281 | -3.863 | -0.322 |
| C5 | -0.019 | 0.803 | -0.483 | 0.387 | 0.431 | 1.512 |
| C6 | 0.038 | 0.399 | -1.772 | -2.732 | 0.033 | -2.847 |
| C7 | -1.103 | 0.530 | -2.621 | -1.888 | 0.909 | 0.377 |
| C8 | -2.352 | 1.149 | -2.124 | 6.263 | -1.351 | 1.921 |
| C9 | -2.269 | 1.603 | -0.787 | -1.774 | -0.743 | -1.169 |
| C10 | -1.185 | 1.349 | 0.035 | -0.500 | 0.453 | -1.499 |
| H11 | 0.118 | -2.750 | 1.625 | 0.333 | -2.012 | 1.288 |
| H12 | -0.948 | -1.395 | 1.252 | 1.410 | -0.482 | 0.100 |
| H13 | -0.093 | -2.122 | -0.055 | 0.717 | 0.364 | 2.102 |
| H14 | 3.148 | -0.289 | 2.133 | 0.636 | 0.586 | 0.526 |
| H15 | 2.840 | -1.972 | 1.874 | 1.069 | -1.802 | -0.712 |
| H16 | 1.979 | -1.325 | 3.158 | 0.679 | 0.677 | -0.455 |
| H17 | 2.110 | 0.560 | -0.129 | -0.008 | 0.312 | -0.307 |
| H18 | 1.238 | 1.291 | 1.139 | 0.252 | 2.409 | 1.991 |
| H19 | 0.890 | -0.022 | -2.221 | 1.142 | -0.418 | -0.160 |
| H20 | -1.113 | 0.221 | -3.696 | 0.355 | 0.146 | 1.164 |
| H21 | -3.116 | 1.273 | -2.773 | -2.454 | 0.480 | -1.578 |
| H22 | -3.192 | 2.035 | -0.399 | 0.391 | 0.139 | 0.265 |
| H23 | -1.269 | 1.714 | 1.015 | 0.292 | 0.213 | 1.293 |

# C=C[C@H](C[C@@H](C=C)C(=O)O)OC

Energy above the relaxed shape: 0.441 eV

| atom | x (Å) | y (Å) | z (Å) | Fx (eV/Å) | Fy (eV/Å) | Fz (eV/Å) |
| --- | --- | --- | --- | --- | --- | --- |
| C1 | 1.602 | -1.044 | 2.813 | -0.992 | -1.168 | -0.052 |
| C2 | 1.147 | 0.010 | 2.148 | -0.400 | 0.004 | -1.116 |
| C3 | 0.102 | -0.082 | 1.027 | 0.453 | 0.523 | 1.127 |
| C4 | 0.699 | 0.292 | -0.307 | -0.701 | 0.891 | -0.318 |
| C5 | -0.343 | 0.333 | -1.427 | 0.775 | -0.055 | -0.829 |
| C6 | 0.223 | 0.862 | -2.775 | -3.524 | -1.141 | 1.447 |
| C7 | 1.459 | 1.133 | -2.995 | 2.570 | 0.977 | -2.294 |
| C8 | -0.937 | -1.035 | -1.678 | 0.542 | 0.867 | -0.175 |
| O9 | -0.495 | -2.065 | -1.314 | 1.573 | -2.230 | 1.317 |
| O10 | -2.011 | -1.023 | -2.415 | -1.890 | 2.125 | -1.338 |
| O11 | -0.951 | 0.843 | 1.272 | -0.855 | -0.265 | 1.131 |
| C12 | -1.790 | 0.455 | 2.416 | 1.957 | -0.279 | -1.063 |
| H13 | 1.122 | -2.040 | 2.642 | 0.619 | 0.905 | 0.115 |
| H14 | 2.345 | -0.989 | 3.584 | 0.250 | 0.092 | 0.119 |
| H15 | 1.546 | 1.005 | 2.286 | 0.096 | 0.090 | 0.173 |
| H16 | -0.290 | -1.094 | 0.990 | -0.113 | -0.296 | -0.013 |
| H17 | 1.477 | -0.397 | -0.540 | 0.569 | -0.634 | -0.253 |
| H18 | 1.153 | 1.292 | -0.261 | -0.132 | -0.196 | 0.222 |
| H19 | -1.183 | 0.952 | -1.170 | -0.268 | 0.503 | 0.299 |
| H20 | -0.558 | 0.961 | -3.528 | 0.342 | 0.031 | -0.055 |
| H21 | 1.792 | 1.459 | -4.012 | -0.336 | -0.218 | 1.064 |
| H22 | 2.222 | 1.043 | -2.264 | 0.498 | -0.110 | 0.530 |
| H23 | -2.325 | -1.894 | -2.614 | 0.082 | -0.908 | 0.116 |
| H24 | -1.211 | 0.438 | 3.349 | -0.071 | -0.003 | -0.262 |
| H25 | -2.194 | -0.527 | 2.215 | -0.198 | -0.306 | 0.079 |
| H26 | -2.557 | 1.174 | 2.475 | -0.846 | 0.799 | 0.029 |

# CC[C@H](C=O)C[C@H]1CO1

Energy above the relaxed shape: 1.242 eV

| atom | x (Å) | y (Å) | z (Å) | Fx (eV/Å) | Fy (eV/Å) | Fz (eV/Å) |
| --- | --- | --- | --- | --- | --- | --- |
| C1 | 2.033 | 0.159 | -1.194 | -3.123 | -0.665 | 4.097 |
| C2 | 0.530 | 0.306 | -1.472 | -0.082 | 1.719 | -0.102 |
| C3 | -0.311 | -0.805 | -0.840 | -2.728 | -0.211 | -1.022 |
| C4 | -1.832 | -0.688 | -1.428 | 4.384 | -0.027 | 3.711 |
| O5 | -2.762 | -0.609 | -0.711 | -2.290 | 0.024 | 1.231 |
| C6 | -0.382 | -0.852 | 0.700 | 2.405 | 1.981 | -1.472 |
| C7 | -0.732 | 0.464 | 1.296 | 1.576 | 1.873 | 2.979 |
| C8 | -0.156 | 0.882 | 2.682 | -1.969 | -0.003 | -2.727 |
| O9 | 0.410 | 1.457 | 1.516 | -1.354 | -0.876 | -0.430 |
| H10 | 2.595 | 0.840 | -1.661 | 1.988 | 2.738 | -1.809 |
| H11 | 2.297 | -0.789 | -1.525 | 0.836 | -1.856 | -0.259 |
| H12 | 2.171 | 0.295 | -0.057 | 0.116 | -0.458 | -1.764 |
| H13 | 0.162 | 1.338 | -1.132 | 0.464 | -1.458 | -0.124 |
| H14 | 0.402 | 0.370 | -2.571 | -0.212 | -0.481 | 0.390 |
| H15 | -0.029 | -1.803 | -1.217 | 0.393 | 0.296 | 0.084 |
| H16 | -1.882 | -0.635 | -2.430 | -0.396 | 0.111 | -4.108 |
| H17 | -1.063 | -1.565 | 1.033 | -0.967 | -1.425 | 0.505 |
| H18 | 0.662 | -1.047 | 0.992 | -0.495 | -0.389 | 0.420 |
| H19 | -1.676 | 0.934 | 1.082 | 0.018 | 0.202 | -0.424 |
| H20 | -0.745 | 1.502 | 3.350 | 0.129 | 0.166 | -0.255 |
| H21 | 0.418 | 0.142 | 3.117 | 1.308 | -1.263 | 1.079 |

# COC(=O)/C=C/C=C/C=C/C#N

Energy above the relaxed shape: 0.367 eV

| atom | x (Å) | y (Å) | z (Å) | Fx (eV/Å) | Fy (eV/Å) | Fz (eV/Å) |
| --- | --- | --- | --- | --- | --- | --- |
| C1 | 0.368 | 0.875 | 5.023 | -0.002 | -0.033 | 0.008 |
| O2 | -0.170 | 1.068 | 3.710 | -0.018 | 0.009 | -0.082 |
| C3 | 0.384 | 0.292 | 2.765 | 0.179 | -0.191 | -0.037 |
| O4 | 1.259 | -0.511 | 2.986 | -0.067 | 0.056 | -0.042 |
| C5 | -0.218 | 0.561 | 1.445 | -1.504 | 1.913 | 1.704 |
| C6 | 0.120 | -0.037 | 0.349 | 4.552 | -4.534 | -0.146 |
| C7 | -0.340 | 0.103 | -0.958 | -1.275 | 0.961 | -1.279 |
| C8 | 0.075 | -0.580 | -2.045 | 0.105 | -0.076 | 0.115 |
| C9 | -0.469 | -0.356 | -3.361 | -0.023 | 0.043 | 0.054 |
| C10 | -0.066 | -1.039 | -4.449 | 0.028 | -0.020 | 0.023 |
| C11 | -0.621 | -0.792 | -5.739 | -0.018 | 0.018 | -0.038 |
| N12 | -1.063 | -0.596 | -6.792 | 0.014 | -0.014 | 0.028 |
| H13 | 0.213 | -0.151 | 5.346 | 0.001 | 0.008 | -0.007 |
| H14 | 1.433 | 1.091 | 5.027 | 0.011 | 0.004 | 0.001 |
| H15 | -0.168 | 1.565 | 5.662 | -0.002 | 0.004 | -0.010 |
| H16 | -0.992 | 1.313 | 1.390 | -0.099 | 0.170 | 0.325 |
| H17 | 0.980 | -0.852 | 0.488 | -1.776 | 1.672 | -0.305 |
| H18 | -1.115 | 0.854 | -1.068 | -0.119 | 0.030 | -0.342 |
| H19 | 0.850 | -1.332 | -1.941 | 0.021 | -0.019 | 0.029 |
| H20 | -1.237 | 0.400 | -3.466 | -0.004 | -0.001 | 0.003 |
| H21 | 0.698 | -1.801 | -4.383 | -0.001 | 0.000 | -0.004 |

# COC(=O)C/C(=N/Cc1ccco1)OC

Energy above the relaxed shape: 0.169 eV

| atom | x (Å) | y (Å) | z (Å) | Fx (eV/Å) | Fy (eV/Å) | Fz (eV/Å) |
| --- | --- | --- | --- | --- | --- | --- |
| C1 | 3.881 | 1.727 | -0.835 | -0.030 | 0.007 | 0.003 |
| O2 | 3.407 | 0.378 | -0.737 | -0.002 | -0.011 | 0.006 |
| C3 | 2.078 | 0.262 | -0.647 | 0.004 | -0.018 | -0.011 |
| O4 | 1.320 | 1.198 | -0.665 | 0.008 | 0.019 | 0.002 |
| C5 | 1.676 | -1.188 | -0.527 | -0.013 | -0.002 | -0.011 |
| C6 | 0.224 | -1.346 | -0.172 | -0.008 | -0.001 | -0.044 |
| N7 | -0.080 | -1.558 | 1.038 | 0.012 | -0.010 | 0.039 |
| C8 | -1.492 | -1.661 | 1.371 | -0.019 | 0.008 | -0.003 |
| C9 | -2.089 | -0.308 | 1.569 | 0.071 | -0.037 | -0.024 |
| C10 | -1.684 | 0.949 | 1.264 | 2.324 | 0.741 | -1.229 |
| C11 | -2.733 | 1.822 | 1.709 | 0.029 | 0.026 | -0.021 |
| C12 | -3.686 | 1.026 | 2.245 | 0.006 | 0.007 | -0.001 |
| O13 | -3.312 | -0.283 | 2.172 | 0.025 | 0.006 | -0.017 |
| O14 | -0.722 | -1.263 | -1.138 | 0.015 | 0.001 | -0.013 |
| C15 | -0.350 | -0.934 | -2.472 | -0.001 | 0.037 | 0.019 |
| H16 | 3.498 | 2.196 | -1.737 | 0.000 | 0.002 | -0.004 |
| H17 | 4.961 | 1.653 | -0.869 | 0.030 | -0.004 | -0.006 |
| H18 | 3.560 | 2.299 | 0.030 | 0.002 | 0.008 | 0.003 |
| H19 | 2.258 | -1.636 | 0.273 | 0.008 | -0.011 | 0.005 |
| H20 | 1.943 | -1.695 | -1.454 | -0.001 | 0.013 | 0.014 |
| H21 | -2.056 | -2.196 | 0.602 | 0.001 | -0.002 | 0.002 |
| H22 | -1.580 | -2.218 | 2.303 | 0.006 | -0.005 | 0.000 |
| H23 | -0.671 | 1.245 | 0.730 | -2.460 | -0.739 | 1.293 |
| H24 | -2.766 | 2.894 | 1.637 | -0.001 | 0.003 | 0.003 |
| H25 | -4.638 | 1.215 | 2.704 | -0.004 | 0.004 | -0.002 |
| H26 | 0.160 | 0.028 | -2.507 | -0.011 | -0.026 | -0.006 |
| H27 | -1.282 | -0.865 | -3.023 | 0.004 | -0.005 | 0.001 |
| H28 | 0.269 | -1.713 | -2.915 | 0.004 | -0.007 | -0.003 |

# CC(=O)CCC(=O)c1ccncc1

Energy above the relaxed shape: 0.347 eV

| atom | x (Å) | y (Å) | z (Å) | Fx (eV/Å) | Fy (eV/Å) | Fz (eV/Å) |
| --- | --- | --- | --- | --- | --- | --- |
| C1 | -2.251 | -1.539 | -2.973 | 0.356 | -0.792 | -0.516 |
| C2 | -1.619 | -0.428 | -2.239 | 0.801 | 1.929 | -0.498 |
| O3 | -0.770 | 0.310 | -2.735 | -0.649 | -0.924 | 0.395 |
| C4 | -2.140 | -0.129 | -0.856 | -1.084 | -0.822 | -0.081 |
| C5 | -1.142 | 0.538 | -0.002 | 0.882 | 0.988 | 0.766 |
| C6 | 0.052 | -0.377 | 0.287 | -0.082 | 3.975 | 1.075 |
| O7 | 0.114 | -1.478 | -0.100 | -0.039 | -3.502 | -1.258 |
| C8 | 1.192 | 0.216 | 1.082 | 0.623 | -1.577 | 0.414 |
| C9 | 1.184 | 1.473 | 1.633 | 0.678 | 0.955 | 0.351 |
| C10 | 2.295 | 1.888 | 2.384 | 0.352 | 0.651 | 0.456 |
| N11 | 3.379 | 1.117 | 2.636 | -1.042 | 1.921 | 0.132 |
| C12 | 3.351 | -0.087 | 2.124 | -1.362 | -0.851 | -0.450 |
| C13 | 2.294 | -0.622 | 1.392 | -0.550 | 1.416 | -0.406 |
| H14 | -3.328 | -1.488 | -2.927 | -0.312 | -0.096 | 0.306 |
| H15 | -1.965 | -1.546 | -4.021 | 0.176 | 0.097 | 0.061 |
| H16 | -1.889 | -2.463 | -2.505 | -0.332 | 0.026 | -0.090 |
| H17 | -2.412 | -1.077 | -0.375 | -0.297 | 0.155 | -0.204 |
| H18 | -3.057 | 0.492 | -0.973 | 0.504 | -0.445 | 0.071 |
| H19 | -0.775 | 1.456 | -0.485 | 0.053 | -0.291 | 0.126 |
| H20 | -1.581 | 0.863 | 0.957 | 0.137 | -0.180 | -0.239 |
| H21 | 0.385 | 2.173 | 1.460 | -0.146 | 0.051 | 0.027 |
| H22 | 2.326 | 2.914 | 2.826 | -0.086 | -1.041 | -0.471 |
| H23 | 4.152 | -0.692 | 2.394 | 1.384 | -1.042 | 0.163 |
| H24 | 2.324 | -1.608 | 0.997 | 0.035 | -0.600 | -0.129 |